Conformers, computed (gas phase, atoms numbered as in the SMILES, hydrogens last, ±0.004 eV)

CCO[C@@H]1CCC[C@@H]2OCC[C@@H]3CON(C(C)C)[C@]321

conformer: shape, energy above the lowest (eV)
1: C1-C2-O3-C4 178°; C2-O3-C4-C5 -102°; O14-N15-C16-C17 -38°, 0.000
2: C1-C2-O3-C4 73°; C2-O3-C4-C5 -115°; O14-N15-C16-C17 -38°, 0.033
3: C1-C2-O3-C4 -83°; C2-O3-C4-C5 -88°; O14-N15-C16-C17 -38°, 0.057
4: C1-C2-O3-C4 -82°; C2-O3-C4-C5 -90°; O14-N15-C16-C17 55°, 0.062
5: C1-C2-O3-C4 180°; C2-O3-C4-C5 -91°; O14-N15-C16-C17 -45°, 0.096

CCO[C@@H]1CCC[C@H]2OCC[C@@H]3CON(C(C)C)[C@@]312

1: C1-C2-O3-C4 -179°; C2-O3-C4-C5 -73°; O14-N15-C16-C17 -65°, 0.000
2: C1-C2-O3-C4 -178°; C2-O3-C4-C5 -72°; O14-N15-C16-C17 -69°, 0.030
3: C1-C2-O3-C4 76°; C2-O3-C4-C5 -96°; O14-N15-C16-C17 -65°, 0.080
4: C1-C2-O3-C4 -75°; C2-O3-C4-C5 -70°; O14-N15-C16-C17 170°, 0.083

CCO[C@@H]1CCCC[C@@H](C)[C@@H]1CCn1ccc(S(C)(=O)=O)n1

1: C1-C2-O3-C4 177°; C2-O3-C4-C5 -156°; C9-C11-C12-C13 -72°; C11-C12-C13-N14 70°; C12-C13-N14-C15 61°, 0.000
2: C1-C2-O3-C4 -170°; C2-O3-C4-C5 -62°; C9-C11-C12-C13 -176°; C11-C12-C13-N14 -55°; C12-C13-N14-C15 133°, 0.001
3: C1-C2-O3-C4 -178°; C2-O3-C4-C5 -64°; C9-C11-C12-C13 -76°; C11-C12-C13-N14 -89°; C12-C13-N14-C15 -45°, 0.006
4: C1-C2-O3-C4 -177°; C2-O3-C4-C5 -70°; C9-C11-C12-C13 172°; C11-C12-C13-N14 -53°; C12-C13-N14-C15 126°, 0.008
5: C1-C2-O3-C4 -78°; C2-O3-C4-C5 -107°; C9-C11-C12-C13 164°; C11-C12-C13-N14 -59°; C12-C13-N14-C15 118°, 0.008